**Car of single atoms of H and Li, H10Li16, calculated**

Start (Å):
H -5.89 0.02 -0.13
H -4.12 0.01 0.03
H -2.39 -0.03 0.08
H -0.68 0.06 -0.02
Li 1.12 0.04 -0.10
Li 2.78 -0.07 0.11
H 4.45 0.02 0.03
Li 5.86 0.29 0.02
Li 5.70 2.09 -0.02
H 4.38 2.24 0.09
Li 2.84 2.56 -0.07
H 2.08 4.06 -0.11
Li 0.72 4.62 0.06
Li -1.07 4.69 -0.04
Li -2.51 4.30 0.01
Li -3.25 2.71 -0.01
Li -4.74 2.42 0.02
H -5.84 1.72 0.00
Li -1.92 -1.82 -0.03
Li -5.23 -1.77 -0.17
Li -4.22 -3.24 0.04
Li -2.65 -3.19 0.06
H 5.13 -1.80 0.03
Li 1.96 -1.75 0.00
H 2.77 -3.19 0.02
Li 4.29 -3.27 -0.02

Relaxed: H8Li16 and H2 (hydrogen)
Energy released: 3119 kJ/mol, ±2%

Relaxed positions (Å):
H -2.45 1.37 3.12
H -3.09 0.98 3.08
H -2.75 0.32 0.14
H -0.98 -0.17 -1.73
Li 0.70 -0.47 -1.44
Li 3.59 0.08 -0.71
H 5.51 -0.18 -0.91
Li 5.79 -1.88 -1.10
Li 5.64 1.32 -0.07
H 4.00 1.69 0.14
Li 2.42 2.17 0.74
H 1.35 3.35 1.29
Li -0.28 3.48 0.81
Li -2.90 4.24 -0.66
Li -5.69 5.19 -1.66
Li -3.08 1.79 1.17
Li -5.49 2.99 0.19
H -4.87 1.58 1.00
Li -1.62 1.31 -0.95
Li -4.58 0.06 0.06
Li -5.07 -2.19 -1.83
Li -2.39 -1.07 -1.06
H 5.94 -3.49 -0.65
Li 2.27 -2.50 0.20
H 3.04 -3.96 0.64
Li 4.60 -4.25 0.08

Heated to 2200 K, 1.5 ps at each temperature: H5Li10, HLi4, H2, HLi, Li and H